## Electron affinities of radicals (calculated, isolated molecules, 298.15 K, from a machine-learned potential, ±0.6 kcal/mol)

radical: anion | electron affinity (kcal/mol)
- O=C(O)[CH]CNC(=O)Cc1ccncc1: O=C(O)[CH-]CNC(=O)Cc1ccncc1 | 57.7
- O=C(O)CCNC(=O)[CH]c1ccncc1: O=C(O)CCNC(=O)[CH-]c1ccncc1 | 64.6
- O=C(O)CC[N]C(=O)Cc1ccncc1: O=C(O)CC[N-]C(=O)Cc1ccncc1 | 87.9
- [O]C(=O)CCNC(=O)Cc1ccncc1: O=C([O-])CCNC(=O)Cc1ccncc1 | 96.0